Reaction enthalpies from bond strengths (computed, isolated molecules, 298.15 K, bond dissociation enthalpies in kJ/mol, ±2 kJ/mol)

Oc1cc(Cl)ccn1 + O -> OO + Clc1ccncc1
Broken: O-C in Oc1cc(Cl)ccn1 482, O-H in O 496
Formed: O-O in OO 210, C-H in Clc1ccncc1 450
ΔH = 978 - 660 = 318 kJ/mol